Reaction thermochemistry (computed, isolated molecules, 298.15 K, ±3 kJ/mol)

reaction: type; heat of reaction (kJ/mol); ΔG (kJ/mol)
CCc1ccc(OC)o1 + O[N+](=O)[O-] (nitric acid) → CCc1cc([N+](=O)[O-])c(OC)o1 + O (water): nitration of the aromatic ring with nitric acid; -114; -110
CCc1ccc(OC)o1 + ClCl (chlorine) → COc1ccc(CCCl)o1 + Cl (hydrogen chloride): chlorination of a saturated carbon; -120; -119
Cc1ccc(NCOCc2cccnc2)cc1N + ClCl (chlorine) → Cc1cc(Cl)c(NCOCc2cccnc2)cc1N + Cl (hydrogen chloride): chlorination of the aromatic ring; -123; -122
Cc1ccc(NCOCc2cccnc2)cc1N + C (methane) → COCNc1ccc(C)c(N)c1 + Cc1cccnc1 (3-methylpyridine): exchange of groups with methane; 28; 9
CC(C)(C)C1CC(S)OC1=O + ClCl (chlorine) → CC(C)(CCl)C1CC(S)OC1=O + Cl (hydrogen chloride): chlorination of a saturated carbon; -120; -117
CC(C)(C)C1CC(S)OC1=O + C (methane) → CC(C)C (isobutane) + CC1CC(S)OC1=O: exchange of groups with methane; 18; 8
CS(=O)(=O)c1ccc2ccc(CN)nc2c1 + ClCl (chlorine) → CS(=O)(=O)c1ccc2c(Cl)cc(CN)nc2c1 + Cl (hydrogen chloride): chlorination of the aromatic ring; -121; -118
CS(=O)(=O)c1ccc2ccc(CN)nc2c1 + ClCl (chlorine) → NCc1ccc2ccc(S(=O)(=O)CCl)cc2n1 + Cl (hydrogen chloride): chlorination of a saturated carbon; -97; -92
C#CCc1c[nH]c(=O)nc1N + C (methane) → C#C (acetylene) + CCc1c[nH]c(=O)nc1N: exchange of groups with methane; 28; 28
C#CCc1c[nH]c(=O)nc1N + [H][H] (hydrogen) → C=CCc1c[nH]c(=O)nc1N: hydrogenation of the C#C bond to C=C; -173; -135
O=C(C=C(O)CF)CBr + ClCl (chlorine) → O=C(C=C(O)C(F)Cl)CBr + Cl (hydrogen chloride): chlorination of a saturated carbon; -115; -111
O=C(C=C(O)CF)CBr + O (water) → O=C(CBr)CC(O)(O)CF: addition of water to the C=C bond; -28; 19